Relaxed molecules: calculated positions (Å); atoms in the order of the SMILES, hydrogens last

## N#CC[C@@H](CN)COC(F)(F)F

Bonds of each atom but hydrogen, with their lengths:
N1: C2 1.157
C2: N1 1.157, C3 1.462
C3: C2 1.462, C4 1.533, H13 1.089, H14 1.088
C4: C3 1.533, C5 1.525, C7 1.513, H15 1.094
C5: C4 1.525, N6 1.459, H16 1.092, H17 1.095
N6: C5 1.459, H18 1.011, H19 1.009
C7: C4 1.513, O8 1.438, H20 1.090, H21 1.089
O8: C7 1.438, C9 1.339
C9: O8 1.339, F10 1.321, F11 1.335, F12 1.339
F10: C9 1.321
F11: C9 1.335
F12: C9 1.339

atom	x (Å)	y (Å)	z (Å)
N1	3.108	0.305	-0.401
C2	2.242	-0.182	0.191
C3	1.104	-0.747	0.915
C4	-0.186	0.025	0.613
C5	-0.093	1.472	1.086
N6	0.115	1.514	2.529
C7	-0.535	-0.012	-0.859
O8	-0.700	-1.394	-1.220
C9	-1.058	-1.610	-2.492
F10	-1.145	-2.914	-2.682
F11	-0.180	-1.112	-3.365
F12	-2.244	-1.062	-2.787
H13	0.998	-1.793	0.633
H14	1.312	-0.687	1.981
H15	-0.990	-0.472	1.163
H16	0.764	1.948	0.606
H17	-0.987	2.012	0.757
H18	-0.752	1.337	3.019
H19	0.434	2.427	2.818
H20	0.262	0.424	-1.462
H21	-1.467	0.520	-1.046

## C1C[C@@H]2[C@H](C1)[C@H]2C1CC1

Bonds of each atom but hydrogen, with their lengths:
C1: C2 1.537, C5 1.536, H10 1.088, H11 1.090
C2: C1 1.537, C3 1.514, H12 1.091, H13 1.092
C3: C2 1.514, C4 1.511, C6 1.503, H14 1.081
C4: C3 1.511, C5 1.513, C6 1.506, H15 1.081
C5: C1 1.536, C4 1.513, H16 1.091, H17 1.091
C6: C3 1.503, C4 1.506, C7 1.493, H18 1.085
C7: C6 1.493, C8 1.501, C9 1.503, H19 1.082
C8: C7 1.501, C9 1.504, H20 1.079, H21 1.079
C9: C7 1.503, C8 1.504, H22 1.081, H23 1.079

atom	x (Å)	y (Å)	z (Å)
C1	-1.436	0.507	-2.031
C2	-0.676	1.559	-1.207
C3	0.259	0.760	-0.324
C4	0.379	-0.626	-0.914
C5	-0.461	-0.672	-2.172
C6	-0.327	-0.420	0.400
C7	0.294	-0.939	1.655
C8	1.682	-0.548	2.073
C9	0.493	-0.034	2.838
H10	-1.765	0.893	-2.994
H11	-2.330	0.188	-1.495
H12	-0.083	2.196	-1.865
H13	-1.352	2.206	-0.645
H14	1.119	1.257	0.102
H15	1.325	-1.149	-0.883
H16	-0.982	-1.621	-2.307
H17	0.187	-0.526	-3.038
H18	-1.409	-0.495	0.389
H19	0.019	-1.959	1.891
H20	2.228	0.152	1.460
H21	2.292	-1.305	2.540
H22	0.233	1.006	2.701
H23	0.314	-0.426	3.827

## N#CCCOCOCN

Bonds of each atom but hydrogen, with their lengths:
N1: C2 1.155
C2: N1 1.155, C3 1.463
C3: C2 1.463, C4 1.522, H10 1.090, H11 1.089
C4: C3 1.522, O5 1.413, H12 1.091, H13 1.093
O5: C4 1.413, C6 1.411
C6: O5 1.411, O7 1.386, H14 1.091, H15 1.092
O7: C6 1.386, C8 1.448
C8: O7 1.448, N9 1.414, H16 1.092, H17 1.089
N9: C8 1.414, H18 1.010, H19 1.011

atom	x (Å)	y (Å)	z (Å)
N1	2.452	0.037	0.769
C2	2.074	-0.482	-0.191
C3	1.553	-1.161	-1.377
C4	0.041	-1.314	-1.297
O5	-0.549	-0.033	-1.390
C6	-1.627	0.142	-0.496
O7	-1.215	0.185	0.827
C8	-0.620	1.458	1.176
N9	0.040	1.409	2.426
H10	1.817	-0.581	-2.261
H11	2.027	-2.138	-1.458
H12	-0.229	-1.793	-0.355
H13	-0.300	-1.938	-2.127
H14	-2.103	1.074	-0.806
H15	-2.330	-0.689	-0.581
H16	-1.427	2.193	1.205
H17	0.098	1.731	0.404
H18	-0.570	1.069	3.155
H19	0.867	0.830	2.377

## N=C(CC1CCC1)C(N)=O

Bonds of each atom but hydrogen, with their lengths:
N1: C2 1.275, H11 1.019
C2: N1 1.275, C3 1.498, C8 1.518
C3: C2 1.498, C4 1.522, H12 1.089, H13 1.093
C4: C3 1.522, C5 1.544, C7 1.546, H14 1.090
C5: C4 1.544, C6 1.545, H15 1.092, H16 1.087
C6: C5 1.545, C7 1.545, H17 1.088, H18 1.087
C7: C4 1.546, C6 1.545, H19 1.092, H20 1.088
C8: C2 1.518, N9 1.346, O10 1.219
N9: C8 1.346, H21 1.004, H22 1.002
O10: C8 1.219

atom	x (Å)	y (Å)	z (Å)
N1	0.759	0.180	-2.422
C2	0.231	-0.577	-1.543
C3	-0.927	-0.245	-0.652
C4	-0.453	0.105	0.751
C5	-1.488	0.656	1.756
C6	-0.391	1.604	2.289
C7	0.365	1.400	0.957
C8	0.855	-1.946	-1.341
N9	1.954	-2.167	-2.086
O10	0.373	-2.747	-0.559
H11	0.264	1.069	-2.477
H12	-1.599	-1.101	-0.602
H13	-1.466	0.605	-1.077
H14	0.071	-0.748	1.183
H15	-2.270	1.213	1.236
H16	-1.949	-0.045	2.447
H17	0.148	1.155	3.121
H18	-0.681	2.617	2.557
H19	0.079	2.158	0.225
H20	1.450	1.326	0.983
H21	2.261	-1.453	-2.722
H22	2.414	-3.055	-2.024